Proton affinities of Cc1ccc(S)o1, computed (isolated molecules, 298.15 K, ±0.019 eV):

ion formed	atom	proton affinity (eV)
Cc1ccc([SH2+])o1	S	8.084